Bonds broken and formed (computed, isolated molecules, 298.15 K, bond dissociation enthalpies in kJ/mol, machine-learned potential, ±2 kJ/mol):

CC(=O)OC(=O)Cc1ccc(C(F)(F)F)cc1 + BrBr -> FC(F)(F)c1ccc(Br)cc1 + CC(=O)OC(=O)CBr; broken C-C in CC(=O)OC(=O)Cc1ccc(C(F)(F)F)cc1 414, Br-Br in BrBr 192; formed C-Br in FC(F)(F)c1ccc(Br)cc1 342, C-Br in CC(=O)OC(=O)CBr 263; ΔH 606 - 605 = 1 kJ/mol

CC(=O)OC(=O)Cc1cccs1 + N -> CC(=O)OC(N)=O + Cc1cccs1; broken C-C in CC(=O)OC(=O)Cc1cccs1 314, N-H in N 449; formed C-N in CC(=O)OC(N)=O 433, C-H in Cc1cccs1 364; ΔH 763 - 797 = -34 kJ/mol

CC(=O)OC(C)=O + ClCl -> CC(=O)OCl + CC(=O)Cl; broken O-C in CC(=O)OC(C)=O 373, Cl-Cl in ClCl 242; formed O-Cl in CC(=O)OCl 197, C-Cl in CC(=O)Cl 352; ΔH 615 - 549 = 66 kJ/mol

CC(=O)OCC(=O)CC#N + ClCl -> CC(=O)OC(Cl)C(=O)CC#N + Cl; broken C-H in CC(=O)OCC(=O)CC#N 376, Cl-Cl in ClCl 242; formed C-Cl in CC(=O)OC(Cl)C(=O)CC#N 293, H-Cl in Cl 431; ΔH 618 - 724 = -106 kJ/mol

CC(=O)OCC(=O)CCl + ClCl -> ClCCl + CC(=O)OCC(=O)Cl; broken C-C in CC(=O)OCC(=O)CCl 337, Cl-Cl in ClCl 242; formed C-Cl in ClCCl 330, C-Cl in CC(=O)OCC(=O)Cl 352; ΔH 579 - 682 = -103 kJ/mol

CC(=O)OCC(=O)CF + N -> NF + CC(=O)COC(C)=O; broken F-C in CC(=O)OCC(=O)CF 436, N-H in N 449; formed F-N in NF 292, C-H in CC(=O)COC(C)=O 405; ΔH 885 - 697 = 188 kJ/mol